Heats of reaction, calculated (gas phase, 298.15 K, from a machine-learned potential, ±2 kJ/mol):

reaction	heat of reaction (kJ/mol)	ΔG (kJ/mol)
O=NCCCl + O (water) = O=NCCO + Cl (hydrogen chloride)	16.8	21.1
O=NCCCl = C=CN=O + Cl (hydrogen chloride)	45.8	3.4
COC(=O)c1cccs1 (2-methoxycarbonylthiophene) + ClCl (chlorine) = O=C(OCCl)c1cccs1 + Cl (hydrogen chloride)	-117.4	-114.1
COC(=O)c1cccs1 (2-methoxycarbonylthiophene) + C (methane) = COC=O (methyl formate) + Cc1cccs1 (2-methylthiophene)	40.4	30.1
CSC1CC1CF + C (methane) = CF (fluoromethane) + CSC1CC1C	25.8	21.0
CSC1CC1CF + ClCl (chlorine) = CSC1CC1C(F)Cl + Cl (hydrogen chloride)	-129.6	-126.7
N#CC1CSCS1 + O (water) = NC(=O)C1CSCS1	-94.4	-45.9
N#CC1CSCS1 + ClCl (chlorine) = N#CC1CSC(Cl)S1 + Cl (hydrogen chloride)	-110.7	-107.5
CCC(O)CSC + C (methane) = CCCO (1-propanol) + CCSC	38.1	27.1
CCC(O)CSC + ClCl (chlorine) = CSCC(O)C(C)Cl + Cl (hydrogen chloride)	-127.7	-124.1
NC1CCCCOC1 + ClCl (chlorine) = NC1COCCCC1Cl + Cl (hydrogen chloride)	-136.2	-133.2
NC1CCCCOC1 + ClCl (chlorine) = NC1CCC(Cl)COC1 + Cl (hydrogen chloride)	-131.6	-129.0
CSc1c[nH]c(N)n1 + O[N+](=O)[O-] (nitric acid) = CSc1nc(N)[nH]c1[N+](=O)[O-] + O (water)	-134.5	-126.3
CSc1c[nH]c(N)n1 + OO (hydrogen peroxide) = CS(=O)c1c[nH]c(N)n1 + O (water)	-213.1	-206.0
CC#CC=CC(=O)OC + C=CC=C (1,3-butadiene) = CC#CC1CC=CCC1C(=O)OC	-150.1	-87.9
CC#CC=CC(=O)OC + Br (hydrogen bromide) = CC#CCC(Br)C(=O)OC	-41.2	4.2